Proton affinities, calculated (gas phase, 298.15 K, machine-learned potential, ±0.6 kcal/mol)

**COC(Cc1ccc(C#N)cc1)(OC)S(C)(=O)=O**

ion formed: atom | proton affinity (kcal/mol)
COC(Cc1ccc(C#[NH+])cc1)(OC)S(C)(=O)=O: N | 201.8
COC(Cc1ccc(C#N)cc1)(OC)S(C)(=O)=[OH+]: O | 200.6
COC(Cc1ccc(C#N)cc1)([OH+]C)S(C)(=O)=O: O | 192.4

**COC(Cc1ccc(C)cc1)OC**

COC(Cc1ccc(C)cc1)[OH+]C: O | 204.4

**COC(Cc1ccc(Cl)cc1)(NC(C)=O)OC**

COC(Cc1ccc(Cl)cc1)(NC(C)=[OH+])OC: O | 222.3